## Vibrations, calculated (isolated molecules, harmonic)

### N=C/C=C\B(O)O, C3H6BNO2

Frequencies (harmonic, cm-1): 65, 137, 252, 283, 313, 400, 507, 550, 622, 724, 749, 828, 858, 933, 946, 1038, 1043, 1103, 1198, 1231, 1259, 1373, 1428, 1463, 1486, 1644, 1680, 3076, 3133, 3159, 3370, 3507, 3856
Zero-point energy: 264.4 kJ/mol
Entropy at 298.15 K (vibrations below 60 cm^-1 counted as 60): 347.9 J/(mol K)
Rotational constants (GHz): 5.159, 1.836, 1.354

### N[C@@H]1COC[C@@]2(N)CC(CO)(CO)CN[C@@H]12, C10H21N3O3

Frequencies (harmonic, cm-1): 66, 98, 114, 129, 160, 185, 206, 222, 230, 261, 281, 304, 312, 323, 338, 347, 382, 393, 410, 438, 460, 473, 477, 514, 543, 579, 618, 669, 722, 791, 822, 854, 868, 886, 920, 928, 951, 971, 985, 992, 1010, 1029, 1053, 1058, 1076, 1089, 1109, 1118, 1144, 1149, 1158, 1163, 1180, 1192, 1220, 1233, 1239, 1259, 1269, 1289, 1312, 1325, 1337, 1341, 1356, 1367, 1372, 1380, 1383, 1408, 1412, 1422, 1429, 1448, 1482, 1494, 1499, 1506, 1508, 1515, 1523, 1531, 1656, 1690, 2962, 2983, 2992, 3001, 3004, 3020, 3024, 3036, 3051, 3070, 3071, 3081, 3094, 3095, 3447, 3487, 3511, 3522, 3542, 3579, 3862
Zero-point energy: 869.6 kJ/mol
Entropy at 298.15 K (vibrations below 60 cm^-1 counted as 60): 504.0 J/(mol K)
Rotational constants (GHz): 0.802, 0.406, 0.378

### Cc1c(C#N)cccc1NCc1ccnc(B(O)O)n1, C13H13BN4O2

Frequencies (harmonic, cm-1): 15, 29, 42, 62, 90, 109, 135, 136, 155, 179, 189, 199, 221, 256, 280, 315, 369, 401, 414, 422, 460, 469, 508, 524, 541, 551, 575, 597, 608, 626, 629, 663, 689, 712, 723, 765, 794, 817, 824, 849, 890, 914, 933, 981, 1010, 1012, 1028, 1036, 1058, 1065, 1073, 1103, 1120, 1170, 1194, 1200, 1222, 1231, 1252, 1261, 1270, 1320, 1341, 1360, 1388, 1422, 1448, 1472, 1484, 1490, 1497, 1508, 1512, 1517, 1550, 1605, 1625, 1640, 1643, 2276, 2959, 3019, 3041, 3080, 3145, 3182, 3193, 3206, 3208, 3220, 3594, 3812, 3844
Zero-point energy: 667.3 kJ/mol
Entropy at 298.15 K (vibrations below 60 cm^-1 counted as 60): 574.3 J/(mol K)
Rotational constants (GHz): 0.658, 0.159, 0.128

### C[C@@H](C/C=N/[C@]12CCCC[C@@H]1NCCC2)c1ncn[nH]1, C15H25N5

Frequencies (harmonic, cm-1): 34, 58, 77, 94, 110, 132, 148, 173, 193, 222, 240, 242, 250, 266, 293, 322, 346, 360, 379, 416, 422, 430, 436, 498, 505, 524, 545, 605, 610, 643, 681, 725, 746, 822, 830, 851, 859, 868, 882, 894, 903, 919, 923, 935, 954, 976, 984, 991, 1012, 1019, 1022, 1054, 1068, 1075, 1091, 1095, 1114, 1118, 1141, 1150, 1154, 1160, 1174, 1185, 1197, 1204, 1214, 1215, 1224, 1274, 1289, 1295, 1298, 1305, 1307, 1336, 1351, 1355, 1361, 1367, 1370, 1377, 1385, 1389, 1393, 1401, 1409, 1420, 1422, 1456, 1473, 1475, 1478, 1488, 1494, 1495, 1496, 1498, 1506, 1508, 1511, 1513, 1613, 1729, 2904, 2962, 3012, 3019, 3021, 3025, 3027, 3029, 3033, 3048, 3055, 3071, 3080, 3083, 3087, 3092, 3097, 3101, 3104, 3109, 3126, 3141, 3267, 3287, 3489
Zero-point energy: 1053.4 kJ/mol
Entropy at 298.15 K (vibrations below 60 cm^-1 counted as 60): 557.7 J/(mol K)
Rotational constants (GHz): 0.574, 0.255, 0.211

### C[C@@H](C/C=N\[C@@]12CCCC[C@@H]1NCCC2)c1ncn[nH]1, C15H25N5

Frequencies (harmonic, cm-1): 16, 23, 40, 54, 111, 124, 154, 160, 185, 189, 198, 234, 279, 282, 314, 335, 358, 367, 376, 396, 410, 433, 465, 476, 510, 543, 566, 585, 608, 665, 693, 711, 727, 771, 772, 821, 842, 862, 874, 890, 893, 908, 909, 923, 940, 950, 965, 977, 1009, 1015, 1026, 1032, 1039, 1062, 1069, 1071, 1110, 1124, 1130, 1144, 1146, 1155, 1167, 1183, 1189, 1211, 1215, 1225, 1230, 1266, 1276, 1298, 1305, 1308, 1311, 1333, 1344, 1350, 1355, 1371, 1379, 1381, 1382, 1390, 1392, 1400, 1415, 1419, 1430, 1439, 1475, 1481, 1485, 1490, 1494, 1497, 1500, 1504, 1506, 1510, 1511, 1523, 1591, 1712, 2934, 2940, 3020, 3028, 3028, 3040, 3041, 3044, 3045, 3055, 3057, 3068, 3071, 3078, 3082, 3084, 3093, 3093, 3103, 3125, 3132, 3146, 3273, 3520, 3670
Zero-point energy: 1052.9 kJ/mol
Entropy at 298.15 K (vibrations below 60 cm^-1 counted as 60): 567.9 J/(mol K)
Rotational constants (GHz): 0.647, 0.182, 0.173

### CC(=O)N[C@@H]1COC[C@@H](N(C)[C@@H]2CCC[C@@H]2OC(F)(F)F)C1, C14H23F3N2O3

Frequencies (harmonic, cm-1): 16, 25, 34, 36, 47, 51, 63, 71, 95, 115, 144, 152, 176, 183, 198, 219, 239, 271, 287, 307, 337, 356, 383, 435, 436, 460, 468, 475, 486, 505, 524, 571, 596, 621, 627, 639, 645, 677, 737, 743, 771, 844, 869, 883, 892, 898, 905, 935, 939, 951, 973, 993, 1003, 1010, 1016, 1052, 1059, 1065, 1077, 1080, 1096, 1133, 1138, 1150, 1157, 1177, 1184, 1188, 1213, 1222, 1233, 1258, 1261, 1263, 1276, 1279, 1300, 1304, 1313, 1319, 1336, 1342, 1344, 1351, 1354, 1365, 1380, 1394, 1408, 1410, 1422, 1425, 1435, 1465, 1480, 1487, 1491, 1495, 1496, 1498, 1508, 1510, 1521, 1525, 1544, 1742, 2970, 2980, 3000, 3029, 3041, 3047, 3055, 3061, 3067, 3074, 3085, 3087, 3107, 3108, 3109, 3113, 3116, 3121, 3136, 3138, 3151, 3156, 3642
Zero-point energy: 994.4 kJ/mol
Entropy at 298.15 K (vibrations below 60 cm^-1 counted as 60): 656.1 J/(mol K)
Rotational constants (GHz): 0.429, 0.146, 0.124